## Computed geometry and vibrations of C[S@@](=O)C[C@@H](C=O)C(C)(C)C, C8H16O2S (isolated molecules, Å, at the energy minimum)

27
C[S@@](=O)C[C@@H](C=O)C(C)(C)C C8H16O2S
H -1.56 -1.81 -2.16
H 1.41 -0.96 -1.86
H 0.80 -2.60 -1.67
H -1.84 -2.01 0.79
H 1.74 3.45 2.15
O 2.80 1.18 0.65
H -0.18 -2.40 1.26
H -0.92 -3.18 -0.13
C 0.99 -1.66 -1.14
H -0.98 -0.15 -2.34
C 0.45 1.31 -0.57
S 1.84 2.21 0.16
H 0.70 2.01 2.25
C -0.85 -2.24 0.41
C -0.02 0.15 0.29
H 1.74 -1.85 -0.37
C -0.31 -1.15 -0.52
C -1.22 0.53 1.12
O -1.92 1.49 0.90
H 0.15 3.45 1.32
C -1.35 -0.88 -1.62
H 0.79 -0.12 0.98
H 0.84 0.98 -1.53
H -0.36 2.03 -0.75
H -2.28 -0.51 -1.20
H -1.44 -0.12 1.98
C 1.01 2.85 1.62

Harmonic vibrations (cm^-1): 39, 56, 69, 86, 160, 202, 213, 225, 249, 257, 279, 305, 325, 333, 359, 384, 396, 424, 462, 509, 649, 686, 744, 754, 848, 878, 948, 949, 953, 959, 965, 992, 1008, 1051, 1068, 1102, 1129, 1177, 1214, 1258, 1264, 1285, 1335, 1344, 1373, 1407, 1410, 1422, 1437, 1446, 1454, 1479, 1486, 1492, 1495, 1512, 1519, 1525, 1765, 2957, 3004, 3028, 3032, 3037, 3047, 3074, 3105, 3107, 3109, 3112, 3113, 3120, 3136, 3152, 3161
Zero-point energy: 607 kJ/mol
Entropy at 298.15 K (vibrations below 60 cm^-1 counted as 60): 480.8 J/(mol K)
Rotational constants (GHz): 1.368, 0.690, 0.554